Computed bonds broken and formed (gas phase, 298.15 K, bond dissociation enthalpies in kcal/mol, ±0.6 kcal/mol)

N#Cc1ccc(CCO[N+](=O)[O-])cc1 + Cl → N#Cc1ccc(Cl)cc1 + CCO[N+](=O)[O-]; broken C-C in N#Cc1ccc(CCO[N+](=O)[O-])cc1 103.7, Cl-H in Cl 103.0; formed C-Cl in N#Cc1ccc(Cl)cc1 96.6, C-H in CCO[N+](=O)[O-] 103.0; ΔH 206.7 - 199.6 = 7.1 kcal/mol